Calculated heats of reaction (isolated molecules, 298.15 K, machine-learned potential, ±0.7 kcal/mol)

reaction	type	ΔH (kcal/mol)
Oc1ccc(S)cn1 + nitric acid (O[N+](=O)[O-]) -> O=[N+]([O-])c1nc(O)ccc1S + water (O)	nitration of the aromatic ring with nitric acid	-26.0
Oc1ccc(S)cn1 + chlorine (ClCl) -> Oc1ccc(S)c(Cl)n1 + hydrogen chloride (Cl)	chlorination of the aromatic ring	-30.1
Oc1ccc(S)cn1 + nitric acid (O[N+](=O)[O-]) -> O=[N+]([O-])c1cc(O)ncc1S + water (O)	nitration of the aromatic ring with nitric acid	-24.6